Vibrations (computed, isolated molecules, harmonic)

C#CCC(O)=S, C4H4OS

Vibrational wavenumbers, cm⁻¹: 33, 141, 310, 341, 382, 465, 588, 651, 659, 667, 814, 946, 961, 1118, 1197, 1312, 1345, 1439, 1467, 2184, 3052, 3139, 3464, 3739
Zero-point energy: 1.885 eV
Entropy at 298.15 K (vibrations below 60 cm^-1 counted as 60): 338.5 J/(mol K)
Rotational constants (GHz): 6.506, 1.658, 1.486

COC[C@H]1COC(=O)[C@H]1c1ccc(F)cc1, C12H13FO3

Vibrational wavenumbers, cm⁻¹: 35, 58, 63, 79, 133, 138, 167, 189, 205, 238, 264, 322, 362, 376, 416, 424, 466, 520, 552, 567, 620, 645, 709, 730, 766, 818, 829, 837, 868, 881, 927, 954, 957, 977, 985, 1026, 1036, 1052, 1112, 1115, 1134, 1170, 1181, 1187, 1194, 1215, 1224, 1239, 1254, 1267, 1278, 1305, 1319, 1332, 1366, 1389, 1407, 1427, 1450, 1481, 1501, 1509, 1522, 1525, 1555, 1642, 1660, 1846, 2978, 2999, 3019, 3022, 3058, 3058, 3083, 3126, 3145, 3171, 3209, 3216, 3227
Zero-point energy: 6.342 eV
Entropy at 298.15 K (vibrations below 60 cm^-1 counted as 60): 499.7 J/(mol K)
Rotational constants (GHz): 0.933, 0.353, 0.324

COC[C@H]1COC(=O)[C@@H]1c1ccc(F)cc1, C12H13FO3

Vibrational wavenumbers, cm⁻¹: 29, 38, 66, 76, 94, 125, 166, 182, 222, 232, 254, 312, 344, 378, 402, 422, 446, 518, 564, 572, 613, 645, 670, 712, 732, 814, 830, 843, 861, 912, 929, 950, 961, 971, 976, 1036, 1065, 1081, 1113, 1128, 1152, 1166, 1179, 1183, 1192, 1211, 1228, 1236, 1267, 1270, 1279, 1307, 1326, 1346, 1366, 1386, 1420, 1423, 1454, 1483, 1501, 1512, 1527, 1532, 1556, 1644, 1661, 1849, 2978, 3000, 3015, 3040, 3053, 3058, 3072, 3137, 3146, 3176, 3190, 3216, 3217
Zero-point energy: 6.338 eV
Entropy at 298.15 K (vibrations below 60 cm^-1 counted as 60): 506.4 J/(mol K)
Rotational constants (GHz): 0.748, 0.351, 0.261

CC(=O)c1ccnn1[P@](C)CNS(=O)(=O)c1ccccn1, C12H15N4O3PS

Vibrational wavenumbers, cm⁻¹: 19, 27, 37, 52, 58, 74, 104, 126, 131, 146, 156, 167, 187, 193, 213, 238, 254, 297, 301, 322, 351, 371, 391, 406, 442, 462, 505, 532, 566, 571, 584, 623, 641, 649, 659, 701, 708, 741, 753, 762, 789, 804, 831, 900, 902, 920, 921, 937, 953, 959, 985, 1009, 1020, 1042, 1045, 1062, 1087, 1102, 1108, 1156, 1165, 1170, 1182, 1216, 1241, 1267, 1282, 1299, 1314, 1336, 1350, 1380, 1392, 1404, 1453, 1461, 1464, 1468, 1472, 1480, 1484, 1488, 1495, 1558, 1615, 1628, 1730, 3035, 3044, 3048, 3095, 3119, 3129, 3166, 3167, 3170, 3197, 3212, 3226, 3252, 3269, 3486
Zero-point energy: 7.406 eV
Entropy at 298.15 K (vibrations below 60 cm^-1 counted as 60): 623.7 J/(mol K)
Rotational constants (GHz): 0.353, 0.274, 0.201